Bond lengths and angles, computed (gas phase, atoms numbered as in the SMILES, hydrogens last)

**Nc1ccc([C@@H](O)[C@H](O)C=O)cc1**

{"bond": "N1-C2", "length_angstrom": 1.395}
{"bond": "C2:C3", "length_angstrom": 1.395}
{"bond": "C3:C4", "length_angstrom": 1.389}
{"bond": "C4:C5", "length_angstrom": 1.391}
{"bond": "C5-C6", "length_angstrom": 1.500}
{"bond": "C6-O7", "length_angstrom": 1.413}
{"bond": "C6-C8", "length_angstrom": 1.538}
{"bond": "C8-O9", "length_angstrom": 1.404}
{"bond": "C8-C10", "length_angstrom": 1.507}
{"bond": "C10=O11", "length_angstrom": 1.210}
{"bond": "C5:C12", "length_angstrom": 1.395}
{"bond": "C12:C13", "length_angstrom": 1.386}
{"bond": "C13:C2", "length_angstrom": 1.398}

{"angle": "N1-C2-C3", "value_degrees": 120.7}
{"angle": "N1-C2-C13", "value_degrees": 120.5}
{"angle": "C3-C2-C13", "value_degrees": 118.7}
{"angle": "C2-C3-C4", "value_degrees": 120.3}
{"angle": "C3-C4-C5", "value_degrees": 121.2}
{"angle": "C4-C5-C6", "value_degrees": 120.9}
{"angle": "C4-C5-C12", "value_degrees": 118.4}
{"angle": "C6-C5-C12", "value_degrees": 120.7}
{"angle": "C5-C6-O7", "value_degrees": 109.5}
{"angle": "C5-C6-C8", "value_degrees": 111.8}
{"angle": "O7-C6-C8", "value_degrees": 108.1}
{"angle": "C6-C8-O9", "value_degrees": 109.3}
{"angle": "C6-C8-C10", "value_degrees": 111.4}
{"angle": "O9-C8-C10", "value_degrees": 110.2}

**O=C(O)CC(=O)OCCl**

{"bond": "O1=C2", "length_angstrom": 1.200}
{"bond": "C2-O3", "length_angstrom": 1.345}
{"bond": "C2-C4", "length_angstrom": 1.508}
{"bond": "C4-C5", "length_angstrom": 1.503}
{"bond": "C5=O6", "length_angstrom": 1.196}
{"bond": "C5-O7", "length_angstrom": 1.356}
{"bond": "O7-C8", "length_angstrom": 1.405}
{"bond": "C8-Cl9", "length_angstrom": 1.776}

{"angle": "O1-C2-O3", "value_degrees": 123.6}
{"angle": "O1-C2-C4", "value_degrees": 125.7}
{"angle": "O3-C2-C4", "value_degrees": 110.7}
{"angle": "C2-C4-C5", "value_degrees": 110.6}
{"angle": "C4-C5-O6", "value_degrees": 125.4}
{"angle": "C4-C5-O7", "value_degrees": 110.3}
{"angle": "O6-C5-O7", "value_degrees": 124.3}
{"angle": "C5-O7-C8", "value_degrees": 115.2}
{"angle": "O7-C8-Cl9", "value_degrees": 111.0}

**C#CC[C@@H]1C(=O)N[C@@H]1OC(C)=O**

{"bond": "C1#C2", "length_angstrom": 1.205}
{"bond": "C2-C3", "length_angstrom": 1.461}
{"bond": "C3-C4", "length_angstrom": 1.519}
{"bond": "C4-C5", "length_angstrom": 1.541}
{"bond": "C5=O6", "length_angstrom": 1.199}
{"bond": "C5-N7", "length_angstrom": 1.374}
{"bond": "N7-C8", "length_angstrom": 1.439}
{"bond": "C8-O9", "length_angstrom": 1.424}
{"bond": "O9-C10", "length_angstrom": 1.351}
{"bond": "C10-C11", "length_angstrom": 1.496}
{"bond": "C10=O12", "length_angstrom": 1.204}
{"bond": "C8-C4", "length_angstrom": 1.547}

{"angle": "C1-C2-C3", "value_degrees": 178.3}
{"angle": "C2-C3-C4", "value_degrees": 111.9}
{"angle": "C3-C4-C5", "value_degrees": 116.2}
{"angle": "C3-C4-C8", "value_degrees": 118.4}
{"angle": "C5-C4-C8", "value_degrees": 85.0}
{"angle": "C4-C5-O6", "value_degrees": 135.7}
{"angle": "C4-C5-N7", "value_degrees": 91.0}
{"angle": "O6-C5-N7", "value_degrees": 133.2}
{"angle": "C5-N7-C8", "value_degrees": 95.6}
{"angle": "N7-C8-O9", "value_degrees": 114.2}
{"angle": "N7-C8-C4", "value_degrees": 88.4}
{"angle": "O9-C8-C4", "value_degrees": 111.6}
{"angle": "C8-O9-C10", "value_degrees": 113.9}
{"angle": "O9-C10-C11", "value_degrees": 111.2}

**C#CC[C@@H]1C(=O)N[C@H]1OC(C)=O**

{"bond": "C1#C2", "length_angstrom": 1.205}
{"bond": "C2-C3", "length_angstrom": 1.462}
{"bond": "C3-C4", "length_angstrom": 1.522}
{"bond": "C4-C5", "length_angstrom": 1.541}
{"bond": "C5=O6", "length_angstrom": 1.198}
{"bond": "C5-N7", "length_angstrom": 1.375}
{"bond": "N7-C8", "length_angstrom": 1.441}
{"bond": "C8-O9", "length_angstrom": 1.426}
{"bond": "O9-C10", "length_angstrom": 1.352}
{"bond": "C10-C11", "length_angstrom": 1.496}
{"bond": "C10=O12", "length_angstrom": 1.204}
{"bond": "C8-C4", "length_angstrom": 1.540}

{"angle": "C1-C2-C3", "value_degrees": 177.6}
{"angle": "C2-C3-C4", "value_degrees": 112.5}
{"angle": "C3-C4-C5", "value_degrees": 115.5}
{"angle": "C3-C4-C8", "value_degrees": 118.5}
{"angle": "C5-C4-C8", "value_degrees": 84.9}
{"angle": "C4-C5-O6", "value_degrees": 135.5}
{"angle": "C4-C5-N7", "value_degrees": 91.0}
{"angle": "O6-C5-N7", "value_degrees": 133.4}
{"angle": "C5-N7-C8", "value_degrees": 95.1}
{"angle": "N7-C8-O9", "value_degrees": 114.6}
{"angle": "N7-C8-C4", "value_degrees": 88.7}
{"angle": "O9-C8-C4", "value_degrees": 111.6}
{"angle": "C8-O9-C10", "value_degrees": 113.7}
{"angle": "O9-C10-C11", "value_degrees": 111.3}